# Calculated geometry and vibrations (gas phase, Å, at the energy minimum)

## CC(=O)Oc1cccc(CCC2CC2)c1, C13H16O2

Harmonic vibrations (cm^-1): 28, 32, 46, 64, 70, 87, 120, 142, 200, 267, 289, 305, 335, 370, 431, 448, 485, 523, 540, 597, 625, 687, 709, 744, 761, 787, 808, 840, 870, 900, 902, 907, 934, 946, 968, 989, 1019, 1023, 1032, 1045, 1050, 1070, 1074, 1102, 1141, 1158, 1177, 1179, 1198, 1207, 1235, 1254, 1272, 1275, 1320, 1341, 1357, 1362, 1409, 1434, 1472, 1478, 1481, 1486, 1488, 1495, 1518, 1527, 1640, 1659, 1815, 3020, 3040, 3064, 3066, 3090, 3134, 3143, 3144, 3169, 3173, 3182, 3195, 3201, 3214, 3223, 3237
Zero-point energy: 7.119 eV
Entropy at 298.15 K (vibrations below 60 cm^-1 counted as 60): 514.7 J/(mol K)
Rotational constants (GHz): 0.744, 0.465, 0.312

31
CC(=O)Oc1cccc(CCC2CC2)c1 C13H16O2
H -4.055 -1.404 2.382
H -3.998 -2.568 1.029
H 0.377 0.913 -2.456
C 2.231 -1.383 -0.835
H 1.720 2.790 -1.597
O -1.489 -2.451 0.657
C 0.842 -2.866 0.463
H 0.705 -3.741 1.082
H 2.944 -3.144 0.161
O -1.744 -0.487 1.751
C -3.464 -2.164 1.885
C -0.740 2.853 -0.395
C 1.596 1.895 -0.981
H -0.027 3.693 1.540
H 2.099 0.596 -2.628
C -0.243 -2.059 0.167
H 2.548 1.724 -0.473
H -0.984 -0.323 -0.841
H 0.375 1.368 0.774
C 1.293 0.705 -1.901
H 3.205 -1.115 -1.223
H -0.793 3.189 -1.421
H -3.268 -2.985 2.572
C -2.160 -1.569 1.448
H 0.845 4.338 0.078
C -0.119 -0.935 -0.632
C 2.086 -2.522 -0.053
C 1.131 -0.576 -1.130
H -1.678 2.534 0.033
C 0.249 3.546 0.507
C 0.514 2.147 0.036

## COC(=O)[C@H]1C(=O)N[C@@H]1CC(=O)O, C7H9NO5

Harmonic vibrations (cm^-1): 36, 43, 60, 87, 92, 110, 151, 192, 198, 235, 320, 340, 417, 466, 493, 512, 554, 608, 641, 670, 718, 741, 810, 885, 895, 933, 973, 1012, 1044, 1091, 1106, 1165, 1168, 1182, 1186, 1206, 1228, 1243, 1271, 1314, 1367, 1392, 1413, 1446, 1458, 1481, 1497, 1508, 1790, 1812, 1866, 3053, 3070, 3098, 3112, 3126, 3154, 3187, 3627, 3766
Zero-point energy: 4.564 eV
Entropy at 298.15 K (vibrations below 60 cm^-1 counted as 60): 482.2 J/(mol K)
Rotational constants (GHz): 1.597, 0.401, 0.356

22
COC(=O)[C@H]1C(=O)N[C@@H]1CC(=O)O C7H9NO5
C -1.508 0.039 -1.058
O 0.470 -2.294 -0.020
H -0.255 -0.386 1.403
C 0.019 -0.051 -0.750
H 1.984 -2.968 -3.307
H 0.171 2.472 0.372
H -0.409 3.590 3.635
C -0.486 2.229 2.361
H 0.606 0.653 -1.333
O 0.122 3.311 2.878
C -0.373 0.409 0.670
O 1.106 -1.639 -2.074
C 0.234 1.707 1.149
C 0.554 -1.446 -0.872
H 0.701 -3.663 -2.276
C 1.547 -2.982 -2.316
N -1.752 0.531 0.189
O -1.494 1.760 2.823
H 2.281 -3.276 -1.572
H -2.609 0.649 0.703
H 1.290 1.583 1.393
O -2.199 -0.227 -2.000

## CC(C)/C=C\C=C\CCO, C9H16O

Harmonic vibrations (cm^-1): 22, 31, 75, 102, 154, 170, 228, 233, 252, 288, 327, 339, 383, 412, 461, 482, 552, 642, 771, 835, 847, 882, 922, 931, 950, 973, 979, 1002, 1017, 1078, 1096, 1126, 1135, 1185, 1197, 1212, 1229, 1275, 1308, 1322, 1343, 1356, 1360, 1380, 1400, 1417, 1430, 1450, 1479, 1494, 1496, 1509, 1516, 1521, 1661, 1709, 3004, 3028, 3030, 3035, 3060, 3090, 3100, 3106, 3107, 3116, 3118, 3126, 3128, 3152, 3163, 3800
Zero-point energy: 6.330 eV
Entropy at 298.15 K (vibrations below 60 cm^-1 counted as 60): 455.7 J/(mol K)
Rotational constants (GHz): 2.610, 0.463, 0.435

26
CC(C)/C=C\C=C\CCO C9H16O
H -0.367 -1.817 -0.342
H 0.548 -2.241 -2.608
C 0.800 -2.895 -1.774
H 0.145 -3.766 -1.808
H 0.832 -2.616 1.682
H 1.992 -3.470 0.663
H -0.904 0.188 -0.245
H 0.542 2.872 -0.205
O -1.824 2.401 2.322
C 1.597 -0.993 -0.401
C -1.664 2.792 -0.079
H 0.304 -3.981 0.689
H -1.028 1.882 2.178
C 0.663 -2.165 -0.439
H -2.859 3.844 1.380
C -1.873 3.388 1.309
H -2.428 2.034 -0.256
C -0.060 0.868 -0.250
H 1.826 -3.240 -1.914
H -1.795 3.584 -0.820
H -1.127 4.169 1.492
C 0.962 -3.113 0.721
C 1.281 0.309 -0.324
C -0.303 2.187 -0.201
H 2.090 1.031 -0.316
H 2.651 -1.252 -0.454

## OCc1ccc2cccc(Cl)c2c1, C11H9ClO

Harmonic vibrations (cm^-1): 44, 80, 142, 171, 187, 233, 289, 336, 352, 407, 420, 451, 489, 523, 552, 572, 663, 685, 741, 758, 800, 846, 848, 895, 909, 917, 982, 985, 992, 1006, 1073, 1080, 1164, 1166, 1191, 1203, 1230, 1254, 1281, 1346, 1371, 1400, 1412, 1421, 1476, 1489, 1513, 1545, 1614, 1642, 1679, 3032, 3096, 3178, 3184, 3195, 3198, 3202, 3216, 3833
Zero-point energy: 4.647 eV
Entropy at 298.15 K (vibrations below 60 cm^-1 counted as 60): 430.9 J/(mol K)
Rotational constants (GHz): 1.131, 0.506, 0.357

22
OCc1ccc2cccc(Cl)c2c1 C11H9ClO
H 1.274 0.384 -3.157
C 1.542 0.202 -2.125
Cl 2.668 -0.552 2.181
C 2.857 0.089 -1.755
C 2.212 -0.264 0.534
C -2.633 -0.301 1.771
C -0.855 0.198 -1.528
H 3.642 0.178 -2.491
C 0.512 0.082 -1.164
H -3.261 -1.157 1.527
H -1.098 0.381 -2.566
C -0.210 -0.275 1.145
H -2.984 1.601 1.936
C -1.524 -0.168 0.766
H -2.884 0.174 -0.875
C 3.199 -0.147 -0.408
H -2.211 -0.468 2.765
H 0.039 -0.457 2.182
O -3.510 0.817 1.765
H 4.233 -0.237 -0.111
C 0.837 -0.158 0.198
C -1.845 0.077 -0.593